Calculated positions (Å), relaxed molecules. Atoms in the order of the SMILES, hydrogens last

**CC(=O)OC/N=C/B(O)O**

Bonds of each atom but hydrogen, with their lengths:
C1: C2 1.500, H11 1.086, H12 1.083, H13 1.088
C2: C1 1.500, O3 1.202, O4 1.355
O3: C2 1.202
O4: C2 1.355, C5 1.429
C5: O4 1.429, N6 1.436, H14 1.087, H15 1.087
N6: C5 1.436, C7 1.277
C7: N6 1.277, B8 1.576, H16 1.091
B8: C7 1.576, O9 1.356, O10 1.355
O9: B8 1.356, H17 0.960
O10: B8 1.355, H18 0.964

Angles: C1–C2–O3 126°, C1–C2–O4 111°, O3–C2–O4 123°, C2–O4–C5 116°, O4–C5–N6 116°, C5–N6–C7 121°, N6–C7–B8 116°, C7–B8–O9 119°, C7–B8–O10 119°, O9–B8–O10 121°

N6=C7 E: C5 and B8 on opposite sides

atom  x (Å)   y (Å)   z (Å)
C1    1.978   1.713   -1.738
C2    1.688   0.929   -0.493
O3    2.273   -0.056  -0.130
O4    0.669   1.490   0.201
C5    0.333   0.847   1.432
N6    -0.596  -0.244  1.337
C7    -1.014  -0.657  0.203
B8    -2.018  -1.872  0.233
O9    -2.507  -2.356  -0.935
O10   -2.373  -2.410  1.425
H11   1.052   1.983   -2.238
H12   2.613   1.127   -2.391
H13   2.490   2.633   -1.462
H14   -0.119  1.622   2.045
H15   1.237   0.473   1.905
H16   -0.690  -0.189  -0.728
H17   -3.101  -3.097  -0.798
H18   -1.917  -1.935  2.129

**CSCC(=O)OCc1ccc(C(F)(F)F)cc1**

Bonds of each atom but hydrogen, with their lengths:
C1: S2 1.803, H18 1.088, H19 1.087, H20 1.088
S2: C1 1.803, C3 1.811
C3: S2 1.811, C4 1.500, H21 1.087, H22 1.087
C4: C3 1.500, O5 1.204, O6 1.345
O5: C4 1.204
O6: C4 1.345, C7 1.439
C7: O6 1.439, C8 1.503, H23 1.089, H24 1.086
C8: C7 1.503, C9 1.396, C17 1.389
C9: C8 1.396, C10 1.386, H25 1.082
C10: C9 1.386, C11 1.393, H26 1.080
C11: C10 1.393, C12 1.498, C16 1.389
C12: C11 1.498, F13 1.342, F14 1.336, F15 1.339
F13: C12 1.342
F14: C12 1.336
F15: C12 1.339
C16: C11 1.389, C17 1.391, H27 1.079
C17: C8 1.389, C16 1.391, H28 1.082

Angles: C1–S2–C3 100°, S2–C3–C4 110°, C3–C4–O5 124°, C3–C4–O6 112°, O5–C4–O6 124°, C4–O6–C7 114°, O6–C7–C8 110°, C7–C8–C9 119°, C7–C8–C17 121°, C9–C8–C17 120°, C8–C9–C10 120°, C9–C10–C11 120°, C10–C11–C12 119°, C10–C11–C16 121°, C12–C11–C16 120°, C11–C12–F13 111°, C11–C12–F14 112°, C11–C12–F15 112°, F13–C12–F14 107°, F13–C12–F15 107°, F14–C12–F15 107°, C11–C16–C17 119°, C8–C17–C16 121°

atom  x (Å)   y (Å)   z (Å)
C1    -0.829  -1.911  -1.679
S2    0.477   -2.977  -1.041
C3    1.912   -2.254  -1.877
C4    2.038   -0.807  -1.503
O5    1.639   0.108   -2.177
O6    2.588   -0.653  -0.285
C7    2.430   0.663   0.275
C8    0.998   0.885   0.673
C9    0.391   0.006   1.572
C10   -0.940  0.172   1.922
C11   -1.670  1.225   1.376
C12   -3.120  1.361   1.728
F13   -3.873  0.471   1.063
F14   -3.601  2.573   1.437
F15   -3.337  1.147   3.032
C16   -1.077  2.105   0.480
C17   0.257   1.926   0.128
H18   -0.859  -1.946  -2.766
H19   -0.703  -0.885  -1.344
H20   -1.760  -2.307  -1.280
H21   1.806   -2.335  -2.956
H22   2.772   -2.822  -1.533
H23   2.755   1.412   -0.445
H24   3.090   0.668   1.138
H25   0.959   -0.819  1.980
H26   -1.411  -0.507  2.618
H27   -1.651  2.914   0.055
H28   0.717   2.589   -0.593

**CSCOC(=N)CNC(C)=O**

Bonds of each atom but hydrogen, with their lengths:
C1: S2 1.802, H12 1.085, H13 1.087, H14 1.088
S2: C1 1.802, C3 1.778
C3: S2 1.778, O4 1.432, H15 1.089, H16 1.089
O4: C3 1.432, C5 1.346
C5: O4 1.346, N6 1.265, C7 1.512
N6: C5 1.265, H17 1.015
C7: C5 1.512, N8 1.437, H18 1.088, H19 1.088
N8: C7 1.437, C9 1.366, H20 1.003
C9: N8 1.366, C10 1.508, O11 1.216
C10: C9 1.508, H21 1.089, H22 1.087, H23 1.087
O11: C9 1.216

Angles: C1–S2–C3 99°, S2–C3–O4 110°, C3–O4–C5 115°, O4–C5–N6 122°, O4–C5–C7 109°, N6–C5–C7 129°, C5–C7–N8 113°, C7–N8–C9 121°, N8–C9–C10 116°, N8–C9–O11 122°, C10–C9–O11 122°

atom  x (Å)   y (Å)   z (Å)
C1    -4.225  -0.570  0.961
S2    -3.297  -0.972  2.452
C3    -1.726  -1.348  1.708
O4    -1.130  -0.144  1.211
C5    0.080   -0.301  0.643
N6    0.661   -1.423  0.592
C7    0.561   1.035   0.123
N8    1.899   0.996   -0.400
C9    2.136   0.866   -1.739
C10   3.587   0.878   -2.149
O11   1.233   0.738   -2.543
H12   -3.765  0.265   0.442
H13   -5.226  -0.287  1.278
H14   -4.289  -1.435  0.304
H15   -1.834  -2.055  0.887
H16   -1.088  -1.791  2.471
H17   1.551   -1.317  0.115
H18   0.490   1.764   0.928
H19   -0.107  1.346   -0.678
H20   2.676   1.128   0.220
H21   4.267   1.070   -1.321
H22   3.722   1.639   -2.913
H23   3.826   -0.085  -2.593

**Cc1ccc([C@H]2CC[C@@H]([C@@H]3CO3)C2=O)cc1**

Bonds of each atom but hydrogen, with their lengths:
C1: C2 1.502, H17 1.089, H18 1.091, H19 1.088
C2: C1 1.502, C3 1.396, C16 1.392
C3: C2 1.396, C4 1.388, H20 1.082
C4: C3 1.388, C5 1.398, H21 1.083
C5: C4 1.398, C6 1.500, C15 1.391
C6: C5 1.500, C7 1.532, C13 1.530, H22 1.097
C7: C6 1.532, C8 1.534, H23 1.087, H24 1.090
C8: C7 1.534, C9 1.533, H25 1.092, H26 1.090
C9: C8 1.533, C10 1.509, C13 1.531, H27 1.092
C10: C9 1.509, C11 1.459, O12 1.433, H28 1.086
C11: C10 1.459, O12 1.438, H29 1.082, H30 1.081
O12: C10 1.433, C11 1.438
C13: C6 1.530, C9 1.531, O14 1.206
O14: C13 1.206
C15: C5 1.391, C16 1.391, H31 1.083
C16: C2 1.392, C15 1.391, H32 1.083

Angles: C1–C2–C3 121°, C1–C2–C16 121°, C3–C2–C16 118°, C2–C3–C4 121°, C3–C4–C5 120°, C4–C5–C6 121°, C4–C5–C15 118°, C6–C5–C15 121°, C5–C6–C7 117°, C5–C6–C13 114°, C7–C6–C13 103°, C6–C7–C8 104°, C7–C8–C9 104°, C8–C9–C10 112°, C8–C9–C13 104°, C10–C9–C13 111°, C9–C10–C11 124°, C9–C10–O12 116°, C11–C10–O12 60°, C10–C11–O12 59°, C10–O12–C11 61°, C6–C13–C9 109°, C6–C13–O14 126°, C9–C13–O14 125°, C5–C15–C16 121°, C2–C16–C15 121°

C9 [C@@H]: H27, C10, C13 clockwise seen from C8

atom  x (Å)   y (Å)   z (Å)
C1    -3.465  2.523   -2.402
C2    -2.431  1.964   -1.467
C3    -1.976  0.651   -1.603
C4    -0.997  0.138   -0.764
C5    -0.440  0.931   0.243
C6    0.617   0.380   1.153
C7    0.217   -0.799  2.046
C8    1.560   -1.426  2.441
C9    2.395   -1.372  1.156
C10   2.204   -2.610  0.315
C11   2.234   -2.618  -1.144
O12   0.985   -2.689  -0.435
C13   1.864   -0.133  0.430
O14   2.367   0.362   -0.548
C15   -0.892  2.239   0.381
C16   -1.877  2.748   -0.459
H17   -4.059  3.295   -1.915
H18   -2.992  2.972   -3.277
H19   -4.138  1.744   -2.755
H20   -2.394  0.024   -2.380
H21   -0.654  -0.881  -0.891
H22   0.986   1.188   1.796
H23   -0.375  -0.485  2.902
H24   -0.371  -1.509  1.464
H25   2.035   -0.824  3.218
H26   1.455   -2.440  2.826
H27   3.464   -1.250  1.342
H28   2.453   -3.535  0.826
H29   2.509   -3.532  -1.653
H30   2.401   -1.691  -1.674
H31   -0.471  2.869   1.155
H32   -2.216  3.768   -0.329

**CC(=O)/C=C/Br**

Bonds of each atom but hydrogen, with their lengths:
C1: C2 1.507, H7 1.090, H8 1.086, H9 1.090
C2: C1 1.507, O3 1.215, C4 1.483
O3: C2 1.215
C4: C2 1.483, C5 1.333, H10 1.081
C5: C4 1.333, Br6 1.873, H11 1.079
Br6: C5 1.873

Angles: C1–C2–O3 122°, C1–C2–C4 119°, O3–C2–C4 119°, C2–C4–C5 123°, C4–C5–Br6 123°

C4=C5 E: C2 and Br6 on opposite sides

atom  x (Å)   y (Å)   z (Å)
C1    1.409   0.256   -0.483
C2    -0.019  0.506   -0.895
O3    -0.292  1.092   -1.924
C4    -1.119  0.027   -0.024
C5    -0.908  -0.623  1.120
Br6   -2.305  -1.225  2.213
H7    1.615   0.717   0.483
H8    2.068   0.678   -1.236
H9    1.599   -0.813  -0.392
H10   -2.118  0.238   -0.378
H11   0.070   -0.857  1.512

**CC(=O)NC/C=C/C(F)F**

Bonds of each atom but hydrogen, with their lengths:
C1: C2 1.507, H11 1.086, H12 1.088, H13 1.087
C2: C1 1.507, O3 1.219, N4 1.362
O3: C2 1.219
N4: C2 1.362, C5 1.450, H14 1.003
C5: N4 1.450, C6 1.498, H15 1.089, H16 1.088
C6: C5 1.498, C7 1.331, H17 1.084
C7: C6 1.331, C8 1.484, H18 1.083
C8: C7 1.484, F9 1.362, F10 1.361, H19 1.089
F9: C8 1.362
F10: C8 1.361

Angles: C1–C2–O3 122°, C1–C2–N4 116°, O3–C2–N4 122°, C2–N4–C5 120°, N4–C5–C6 112°, C5–C6–C7 124°, C6–C7–C8 122°, C7–C8–F9 110°, C7–C8–F10 110°, F9–C8–F10 106°

C6=C7 E: C5 and C8 on opposite sides

atom  x (Å)   y (Å)   z (Å)
C1    0.945   1.220   -2.996
C2    0.638   1.398   -1.531
O3    -0.060  2.307   -1.117
N4    1.198   0.485   -0.690
C5    0.885   0.501   0.726
C6    -0.432  -0.152  1.016
C7    -0.582  -1.190  1.835
C8    -1.910  -1.805  2.083
F9    -1.893  -3.120  1.727
F10   -2.206  -1.773  3.411
H11   1.366   2.147   -3.373
H12   0.012   1.038   -3.526
H13   1.635   0.403   -3.193
H14   1.630   -0.332  -1.081
H15   0.849   1.546   1.031
H16   1.687   0.005   1.269
H17   -1.290  0.272   0.507
H18   0.252   -1.636  2.362
H19   -2.719  -1.317  1.542